## Calculated tautomers (gas phase, 298.15 K, ±0.02 eV)

tautomer A: tautomer B; ΔH (A to B) (eV); ΔG (A to B) (eV); B at equilibrium (%)
C=C(O)Oc1cc(N(C)C)no1: CC(=O)Oc1cc(N(C)C)no1; -1.142; -1.154; >99